Relaxed molecules, calculated positions (Å). Atoms in no particular order

H1: at (0.02, 1.07, 0.80)
C2: at (2.30, 0.12, -0.37)
H3: at (2.84, 0.47, -2.19)
H4: at (-1.83, 0.46, -0.76)
H5: at (0.77, -1.15, -1.16)
C6: at (-0.09, 0.05, 0.42)
C7: at (0.86, -0.15, -0.73)
H8: at (-3.51, -0.22, 0.96)
O9: at (3.17, -0.08, -1.47)
C10: at (-1.54, -0.21, 0.05)
H11: at (0.21, -0.63, 1.23)
H12: at (2.39, 1.14, 0.02)
H13: at (2.62, -0.58, 0.41)
C14: at (-2.48, -0.03, 1.23)
H15: at (-1.63, -1.23, -0.34)
H16: at (-2.22, -0.72, 2.04)
H17: at (-2.41, 0.98, 1.63)
F18: at (0.53, 0.74, -1.76)

SMILES: CCC[C@@H](F)CO


H1: at (2.04, -0.63, 0.67)
H2: at (0.97, -1.56, 1.73)
C3: at (-1.74, -0.61, 0.67)
P4: at (-0.19, -0.87, -0.28)
C5: at (-0.08, 0.77, -1.04)
C6: at (1.03, -0.68, 1.09)
H7: at (-0.91, 1.45, -0.92)
H8: at (0.95, 2.18, -2.27)
H9: at (-2.58, -0.55, -0.02)
H10: at (0.84, 0.21, 1.68)
H11: at (-1.71, 0.29, 1.28)
H12: at (-1.91, -1.47, 1.32)
Cl13: at (2.34, 0.26, -2.12)
C14: at (0.93, 1.21, -1.80)

SMILES: CP(C)/C=C\Cl


C1: at (-0.06, 2.77, -2.83)
C2: at (-2.07, 1.94, -1.07)
S3: at (-1.04, -1.42, -0.53)
H4: at (0.98, 3.05, -3.00)
S5: at (0.32, -0.39, -1.64)
C6: at (0.42, -1.20, 2.67)
C7: at (1.30, -2.42, 2.72)
H8: at (0.83, -3.37, 2.95)
H9: at (-2.74, 2.72, -1.42)
H10: at (-0.27, 1.83, -3.35)
H11: at (1.68, 1.37, -0.80)
C12: at (0.02, -2.51, 0.48)
H13: at (0.55, -3.18, -0.19)
H14: at (-2.38, 1.64, -0.07)
P15: at (-0.37, 2.63, -1.03)
H16: at (-0.70, -3.10, 1.06)
H17: at (2.31, -2.31, 3.09)
C18: at (0.62, 1.11, -0.65)
H19: at (-2.14, 1.08, -1.75)
H20: at (1.75, -1.24, 0.91)
H21: at (-0.69, 3.55, -3.24)
C22: at (0.96, -1.79, 1.40)
H23: at (0.84, -0.27, 3.02)
H24: at (-0.63, -1.33, 2.87)
H25: at (0.50, 0.85, 0.40)

SMILES: CP(C)CSSCC1CC1